# Isomers (computed, isolated molecules, 298.15 K)

## C6H10O2S2 (±0.2 kcal/mol)

isomer: ΔH relative to the lowest isomer listed (kcal/mol)
C[S@@](=O)/C=C/C=C/[S@@](C)=O: 0.0
C[S@](=O)/C=C/C=C\[S@@](C)=O: 3.3
C[S@@](=O)/C=C\C=C\[S@@](C)=O: 3.4
C[S@@](=O)/C=C\C=C/[S@@](C)=O: 4.9

## C16H27NO4S (±0.9 kcal/mol)

COC(=O)[C@@H]1N[C@@H]2[C@H](COC3CCCC3)CCCS[C@@H]2CO1: 0.0
CCO[C@@H](O[C@@H]1CC[C@H](OCC)NC1)[C@@H](OC)c1ccsc1: 19.5
CC(=O)[C@@H]1[C@@H](CCO)CC[C@]2(C(C)C)C[C@@H]([N+](=O)[O-])SC[C@H]12: 40.6

## C6H9N (±0.17 kcal/mol)

C/C=C/CCC#N: 0.0
C/C=C\CCC#N: 1.0

## C18H25F2NS (±0.3 kcal/mol)

CS[C@@H]1CCC[C@@H]2CCC[C@@H](Nc3ccc(C(F)F)cc3)[C@H]21: 0.0
CS[C@@H]1CCC[C@@H]2CCC[C@H](Nc3ccc(C(F)F)cc3)[C@H]21: 1.7
CS[C@@H]1CCC[C@@H]2CCC[C@@H](Nc3ccc(C(F)F)cc3)[C@@H]21: 3.4
CS[C@@H]1CCC[C@H]2CCC[C@@H](Nc3ccc(C(F)F)cc3)[C@H]21: 6.3

## C8H16OS (±0.2 kcal/mol)

CSCO/C=C/C(C)(C)C: 0.0
CSCO/C=C\C(C)(C)C: 1.5

## C13H12O2S (±0.3 kcal/mol)

O/C(=C\Oc1ccccc1)Cc1cccs1: 0.0
O/C(=C/Oc1ccccc1)Cc1cccs1: 3.2

## C7H11F2N (±0.2 kcal/mol)

C=C(C)/C(CC(F)F)=N/C: 0.0
C=C(C)/C(CC(F)F)=N\C: 1.6

## C10H22N2 (±0.5 kcal/mol)

CC(C)[C@@]1(CN)CNC[C@@H](C)C1: 0.0
CN[C@@H]1CC[C@@H](C(C)(C)C)CN1: 0.5
CCN1CCN(C(C)(C)C)CC1: 9.1
CN(C)[C@@H]1CCN(C(C)(C)C)C1: 13.8